# Bond dissociation enthalpies (calculated, gas phase, 298.15 K, machine-learned potential, ±2 kJ/mol)

## NCNNc1ccsc1

bond: radicals formed | bond dissociation enthalpy (kJ/mol)
C-H: NCNNc1c[c]sc1 + hydrogen atom, [H] | 492
C-H: NCNNc1[c]scc1 + hydrogen atom, [H] | 491
C-H: NCNNc1[c]csc1 + hydrogen atom, [H] | 484
N-H: [NH]CNNc1ccsc1 + hydrogen atom, [H] | 420
C-H: N[CH]NNc1ccsc1 + hydrogen atom, [H] | 391
C-N: amino radical, [NH2] + [CH2]NNc1ccsc1 | 351
C-N: [NH]NCN + [c]1ccsc1 | 350
N-H: NC[N]Nc1ccsc1 + hydrogen atom, [H] | 324
N-H: NCN[N]c1ccsc1 + hydrogen atom, [H] | 314
C-N: [CH2]N + [NH]Nc1ccsc1 | 257
N-N: [NH]CN + [NH]c1ccsc1 | 213

## C=CCN=C(C)OC

C-H: [CH]=CCN=C(C)OC + hydrogen atom, [H] | 465
C-H: C=[C]CN=C(C)OC + hydrogen atom, [H] | 453
C-H: [CH2]OC(C)=NCC=C + hydrogen atom, [H] | 414
C-O: C=CCN=[C]C + methoxy radical, C[O] | 403
C-H: [CH2]C(=NCC=C)OC + hydrogen atom, [H] | 401
C-C: C=CCN=[C]OC + methyl radical, [CH3] | 398
C-C: vinyl radical, [CH]=C + [CH2]N=C(C)OC | 374
C-H: C=C[CH]N=C(C)OC + hydrogen atom, [H] | 322
C-O: C=CCN=C(C)[O] + methyl radical, [CH3] | 303
C-N: allyl radical, [CH2]C=C + COC(C)=[N] | 273